Conformers (computed, isolated molecules, atoms numbered as in the SMILES, hydrogens last, ±0.1 kcal/mol):

Cl[C@H]1CCCCC[C@@H]2CCOC[C@H]21:

conformer	shape	energy above the lowest (kcal/mol)
1	C7 on C8 equatorial; C2 on C13 equatorial	0.00
2	C7 on C8 equatorial; C2 on C13 equatorial	4.38
3	differs in other angles	5.08
4	differs in other angles	5.90

COCN(C)/C=C/CO:

conformer	shape	energy above the lowest (kcal/mol)
1	C1-O2-C3-N4 -66°; O2-C3-N4-C5 -60°; C3-N4-C6-C7 -160°; C6-C7-C8-O9 112°; C7-C8-O9-H22 -47°	0.00
2	C1-O2-C3-N4 -66°; O2-C3-N4-C5 -61°; C3-N4-C6-C7 -161°; C6-C7-C8-O9 -117°; C7-C8-O9-H22 46°	0.09
3	C1-O2-C3-N4 -178°; O2-C3-N4-C5 68°; C3-N4-C6-C7 154°; C6-C7-C8-O9 -112°; C7-C8-O9-H22 47°	1.05
4	C1-O2-C3-N4 -66°; O2-C3-N4-C5 -60°; C3-N4-C6-C7 -158°; C6-C7-C8-O9 -114°; C7-C8-O9-H22 -168°	1.27
5	C1-O2-C3-N4 -66°; O2-C3-N4-C5 -60°; C3-N4-C6-C7 -160°; C6-C7-C8-O9 -104°; C7-C8-O9-H22 -50°	1.30

CO[C@H]1N[C@]1(N)F:

conformer	shape	energy above the lowest (kcal/mol)
1	C1-O2-C3-N4 74°; N4-C5-N6-H13 -53°	0.00
2	C1-O2-C3-N4 84°; N4-C5-N6-H13 -85°	1.19
3	C1-O2-C3-N4 -157°; N4-C5-N6-H13 167°	1.71
4	C1-O2-C3-N4 -163°; N4-C5-N6-H13 -63°	1.92

14
CO[C@H]1N[C@]1(N)F conformer 1, 0.00 kcal/mol
C 1.56 -1.43 0.31
O 0.94 -0.47 -0.53
C -0.42 -0.41 -0.31
N -0.85 0.25 0.95
C -1.06 0.90 -0.34
N -0.39 2.07 -0.70
F -2.37 0.92 -0.73
H 2.62 -1.40 0.09
H 1.38 -1.19 1.36
H 1.18 -2.44 0.09
H -0.99 -1.27 -0.64
H -1.71 -0.17 1.28
H -0.49 2.78 0.01
H 0.59 1.86 -0.83

14
CO[C@H]1N[C@]1(N)F conformer 2, 1.19 kcal/mol
C -0.26 1.58 -1.55
O -0.19 1.10 -0.22
C -0.59 -0.21 -0.13
N 0.37 -1.31 -0.43
C -0.04 -1.05 0.93
N 0.89 -0.56 1.85
F -0.87 -2.03 1.42
H -1.28 1.51 -1.94
H 0.41 1.02 -2.20
H 0.04 2.62 -1.52
H -1.59 -0.42 -0.50
H 1.29 -0.91 -0.55
H 1.40 -1.32 2.27
H 0.43 -0.03 2.58

14
CO[C@H]1N[C@]1(N)F conformer 3, 1.71 kcal/mol
C 0.82 -1.69 -0.71
O 1.26 -0.39 -0.37
C 0.61 0.10 0.74
N 0.58 1.55 0.88
C -0.64 0.85 0.60
N -1.28 1.03 -0.63
F -1.49 0.84 1.68
H 1.41 -2.02 -1.56
H 0.96 -2.38 0.12
H -0.24 -1.68 -0.99
H 0.80 -0.44 1.66
H 0.93 1.96 0.02
H -1.99 0.33 -0.78
H -1.73 1.94 -0.67

14
CO[C@H]1N[C@]1(N)F conformer 4, 1.92 kcal/mol
C -0.20 -2.03 -0.09
O 0.74 -1.04 0.31
C 0.09 0.07 0.81
N 0.92 1.28 0.87
C -0.19 1.22 -0.06
N 0.01 1.20 -1.44
F -1.26 2.01 0.28
H 0.37 -2.87 -0.47
H -0.80 -2.36 0.76
H -0.86 -1.65 -0.87
H -0.59 -0.12 1.63
H 0.70 1.82 1.70
H 0.46 2.05 -1.75
H 0.62 0.42 -1.67

CO[C@H]1N[C@@]1(N)F:

conformer	shape	energy above the lowest (kcal/mol)
1	C1-O2-C3-N4 74°; N4-C5-N6-H13 79°	0.00
2	C1-O2-C3-N4 -152°; N4-C5-N6-H13 76°	1.30
3	C1-O2-C3-N4 86°; N4-C5-N6-H13 68°	1.93
4	C1-O2-C3-N4 84°; N4-C5-N6-H13 -139°	3.51
5	C1-O2-C3-N4 -152°; N4-C5-N6-H13 -69°	3.67

14
CO[C@H]1N[C@@]1(N)F conformer 1, 0.00 kcal/mol
C -1.65 -0.48 -1.63
O -0.95 -0.96 -0.50
C 0.18 -0.22 -0.26
N -0.04 1.14 0.31
C 0.53 0.10 1.12
N 1.89 0.21 1.51
F -0.30 -0.33 2.11
H -1.03 -0.54 -2.53
H -2.52 -1.11 -1.75
H -1.96 0.56 -1.48
H 0.97 -0.32 -0.99
H 0.68 1.78 0.00
H 1.98 0.86 2.28
H 2.24 -0.69 1.81

14
CO[C@H]1N[C@@]1(N)F conformer 2, 1.30 kcal/mol
C 1.40 0.10 -1.66
O 1.35 -0.73 -0.51
C 0.07 -0.77 -0.00
N 0.02 -1.02 1.43
C -0.41 0.25 0.94
N -1.77 0.61 1.01
F 0.46 1.26 1.26
H 1.11 1.12 -1.42
H 2.43 0.08 -2.01
H 0.75 -0.29 -2.45
H -0.67 -1.26 -0.64
H -0.78 -1.60 1.67
H -2.02 0.86 1.96
H -1.97 1.39 0.41

14
CO[C@H]1N[C@@]1(N)F conformer 3, 1.93 kcal/mol
C -1.38 0.73 1.76
O -0.81 -0.33 0.99
C -0.30 0.13 -0.20
N 1.09 0.68 -0.24
C 0.80 -0.62 -0.80
N 0.94 -0.75 -2.19
F 1.26 -1.69 -0.08
H -0.62 1.46 2.04
H -1.79 0.27 2.65
H -2.17 1.23 1.20
H -1.00 0.67 -0.83
H 1.50 0.52 0.68
H 1.91 -0.68 -2.46
H 0.56 -1.62 -2.51

14
CO[C@H]1N[C@@]1(N)F conformer 4, 3.51 kcal/mol
C 1.27 -1.86 -0.49
O 0.08 -1.33 0.06
C 0.17 0.02 0.27
N -0.10 0.96 -0.87
C -1.06 0.82 0.20
N -1.36 1.99 0.92
F -2.19 0.11 -0.08
H 1.49 -1.41 -1.46
H 1.12 -2.93 -0.61
H 2.12 -1.69 0.18
H 1.00 0.34 0.90
H -0.43 0.41 -1.66
H -1.43 1.83 1.91
H -0.68 2.71 0.72